**Calculated tautomers (gas phase, 298.15 K, ±0.4 kcal/mol)**

| tautomer A | tautomer B | ΔH (A to B) (kcal/mol) | ΔG (A to B) (kcal/mol) | B at equilibrium (%) |
| --- | --- | --- | --- | --- |
| C#Cc1nc(SC)c[nH]1 | C#Cc1ncc(SC)[nH]1 | 1.4 | 1.6 | 6 |